# Tautomers, computed (isolated molecules, 298.15 K, ±0.4 to 1 kcal/mol)

tautomer A: tautomer B, ΔH (A to B) (kcal/mol), ΔG (A to B) (kcal/mol), B at equilibrium (%)
- CC(C)(C)c1c[nH]c(OC2CCC(Br)CN2CN)n1: CC(C)(C)c1cnc(OC2CCC(Br)CN2CN)[nH]1, 8.1, 6.9, <1
- CC(C)(C)c1c[nH]nn1: CC(C)(C)c1cnn[nH]1, 0.8, 0.7, 22
- CC(C)(C)c1c[nH]nn1: CC(C)(C)c1cn[nH]n1, -3.1, -3.0, >99
- CC(C)(C)c1cc(C(=O)C2CC(O)CCO2)nnn1: CC(C)(C)c1cc(C(O)=C2CC(O)CCO2)nnn1, 1.3, 1.4, 9
- CC(C)(C)c1cc(CCc2ccc(NN)cc2)ncc1C=O: CC(C)(C)C1=CC(=CCc2ccc(NN)cc2)NC=C1C=O, 19.0, 18.3, <1
- CC(C)(C)c1cc(CCc2ccc(NN)cc2)ncc1C=O: CC(C)(C)c1cc(=CCc2ccc(NN)cc2)ncc1=CO, 29.6, 29.3, <1
- CC(C)(C)c1cc(CCc2ccc(NN)cc2)ncc1C=O: CC(C)(C)C1=CC(=CCc2ccc(NN)cc2)N=CC1C=O, 26.7, 25.7, <1
- CC(C)(C)c1cc(O)co1: CC(C)(C)C1=CC(=O)CO1, -7.6, -7.5, >99
- CC(C)(C)c1cc(S)c(S)nc1C(=O)Nc1nnc(OCCl)o1: CC(C)(C)C1=CC(=S)C(S)=NC1=C(O)Nc1nnc(OCCl)o1, 17.4, 18.7, <1
- CC(C)(C)c1cc(S)c(S)nc1C(=O)Nc1nnc(OCCl)o1: CC(C)(C)c1cc(S)c(S)nc1C(O)=Nc1nnc(OCCl)o1, 3.2, 3.6, <1
- CC(C)(C)c1cc(S)c(S)nc1C(=O)Nc1nnc(OCCl)o1: CC(C)(C)C1=CC(=S)C(S)=NC1=C(O)N=c1[nH]nc(OCCl)o1, 18.5, 19.9, <1
- CC(C)(C)c1cc(S)c(S)nc1C(=O)Nc1nnc(OCCl)o1: CC(C)(C)C1=C(C(O)=Nc2nnc(OCCl)o2)N=C(S)C(=S)C1, 30.7, 31.1, <1
- CC(C)(C)c1ccc(C(=O)O)c(N=CC2Cc3nnsc3C2)c1: CC(C)(C)C1=CC(=NC=C2Cc3nnsc3C2)C(C(=O)O)C=C1, 24.1, 23.6, <1
- CC(C)(C)c1ccc(C(=O)O)c(N=CC2Cc3nnsc3C2)c1: CC(C)(C)c1ccc(C(=O)O)c(NC=C2Cc3nnsc3C2)c1, -4.5, -4.9, >99
- CC(C)(C)c1ccc(C(=O)O)c(N=CC2Cc3nnsc3C2)c1: CC(C)(C)C1=CC=C(C(=O)O)C(=NC=C2Cc3nnsc3C2)C1, 19.9, 19.1, <1
- CC(C)(C)c1ccc(CC(=O)c2cnc[nH]2)cc1: CC(C)(C)c1ccc(CC(=O)c2c[nH]cn2)cc1, 1.5, 1.4, 8
- CC(C)(C)c1ccc(CC(=O)c2cnc[nH]2)cc1: CC(C)(C)c1ccc(CC(=O)C2C=NC=N2)cc1, 21.9, 22.0, <1
- CC(C)(C)c1ccc(CC(=O)c2cnc[nH]2)cc1: CC(C)(C)c1ccc(CC(O)=C2C=NC=N2)cc1, 15.9, 16.2, <1
- CC(C)(C)c1ccc(CC(=O)c2cnc[nH]2)cc1: CC(C)(C)c1ccc(C=C(O)c2c[nH]cn2)cc1, 7.2, 7.3, <1